Computed geometry (gas phase, Å, at the energy minimum)

17
C5H7BO4
H -0.18 2.10 -2.00
H -2.24 2.04 2.47
C -0.51 1.02 -0.21
H -1.30 2.90 -0.76
C 1.75 -2.11 -0.31
O 2.18 -2.99 0.39
H 0.67 -0.08 -1.68
O -1.74 -0.17 1.74
H -1.50 -0.96 1.26
C 0.85 -1.04 0.16
C 0.37 -0.07 -0.63
H 2.64 -2.77 -1.81
O 2.05 -2.02 -1.63
O -1.69 2.17 1.69
B -1.33 0.98 1.13
C -0.67 2.06 -1.04
H 0.65 -1.09 1.22
SMILES: C=C(/C=C/C(=O)O)B(O)O

17
C5H7BO4
O -0.86 -0.85 1.76
H 0.05 -3.20 -1.94
C 0.04 1.06 0.38
H -1.47 -0.20 -2.50
C -0.85 -0.20 -1.62
O 1.40 -0.30 2.11
O -0.48 -2.43 -2.18
H -0.63 -1.51 2.42
C -0.11 -1.44 -1.34
H 0.28 3.15 0.06
H 2.13 0.19 1.74
H -1.26 1.79 -1.21
C 0.47 2.29 0.69
H 1.03 2.48 1.60
B 0.24 -0.12 1.40
C -0.73 0.90 -0.86
O 0.74 -1.60 -0.50
SMILES: C=C(/C=C\C(=O)O)B(O)O